**Bond lengths and angles, computed (gas phase, atoms numbered as in the SMILES, hydrogens last)**

**C=C[C@]1([C@H](C)CS(=O)(=O)Nc2ncon2)CCNC1**

bond,length (Å)
C1=C2,1.333
C2-C3,1.506
C3-C4,1.542
C4-C5,1.526
C4-C6,1.532
C6-S7,1.764
S7=O8,1.422
S7=O9,1.427
S7-N10,1.674
N10-C11,1.378
C11:N12,1.374
N12:C13,1.292
C13:O14,1.327
O14:N15,1.405
C3-C16,1.537
C16-C17,1.547
C17-N18,1.474
N18-C19,1.457
C19-C3,1.547
N15:C11,1.306
C1-H20,1.081
C1-H21,1.081
C2-H22,1.086
C4-H23,1.094
C5-H24,1.089
C5-H25,1.090
C5-H26,1.088
C6-H27,1.091
C6-H28,1.091
N10-H29,1.010
C13-H30,1.076
C16-H31,1.088
C16-H32,1.092
C17-H33,1.090
C17-H34,1.089
N18-H35,1.012
C19-H36,1.089
C19-H37,1.095

angle,value (degrees)
C1-C2-C3,127.0
C2-C3-C4,111.4
C2-C3-C16,113.2
C2-C3-C19,108.0
C4-C3-C16,111.8
C4-C3-C19,112.0
C16-C3-C19,99.9
C3-C4-C5,114.0
C3-C4-C6,109.9
C5-C4-C6,110.8
C4-C6-S7,114.3
C6-S7-O8,108.1
C6-S7-O9,111.4
C6-S7-N10,101.8

**C=C[C@]1([C@@H](C)CS(=O)(=O)Nc2ncon2)CCNC1**

bond,length (Å)
C1=C2,1.333
C2-C3,1.509
C3-C4,1.542
C4-C5,1.525
C4-C6,1.532
C6-S7,1.764
S7=O8,1.427
S7=O9,1.422
S7-N10,1.670
N10-C11,1.376
C11:N12,1.374
N12:C13,1.292
C13:O14,1.327
O14:N15,1.405
C3-C16,1.537
C16-C17,1.531
C17-N18,1.478
N18-C19,1.465
C19-C3,1.537
N15:C11,1.306
C1-H20,1.082
C1-H21,1.081
C2-H22,1.086
C4-H23,1.094
C5-H24,1.090
C5-H25,1.089
C5-H26,1.088
C6-H27,1.091
C6-H28,1.090
N10-H29,1.009
C13-H30,1.076
C16-H31,1.089
C16-H32,1.093
C17-H33,1.089
C17-H34,1.091
N18-H35,1.009
C19-H36,1.095
C19-H37,1.089

angle,value (degrees)
C1-C2-C3,127.0
C2-C3-C4,111.0
C2-C3-C16,109.0
C2-C3-C19,113.0
C4-C3-C16,112.1
C4-C3-C19,112.0
C16-C3-C19,99.1
C3-C4-C5,113.8
C3-C4-C6,110.1
C5-C4-C6,110.5
C4-C6-S7,114.0
C6-S7-O8,111.4
C6-S7-O9,108.1
C6-S7-N10,101.6

**C=C[C@]1([C@H](C)NN)O[C@H]2CCO[C@]2(C(F)F)CS1**

bond,length (Å)
C1=C2,1.330
C2-C3,1.509
C3-C4,1.541
C4-C5,1.518
C4-N6,1.463
N6-N7,1.425
C3-O8,1.435
O8-C9,1.408
C9-C10,1.513
C10-C11,1.538
C11-O12,1.451
O12-C13,1.408
C13-C14,1.533
C14-F15,1.358
C14-F16,1.360
C13-C17,1.516
C17-S18,1.820
S18-C3,1.841
C13-C9,1.526
C1-H19,1.081
C1-H20,1.081
C2-H21,1.084
C4-H22,1.101
C5-H23,1.088
C5-H24,1.088
C5-H25,1.089
N6-H26,1.011
N7-H27,1.010
N7-H28,1.018
C9-H29,1.096
C10-H30,1.087
C10-H31,1.086
C11-H32,1.088
C11-H33,1.087
C14-H34,1.086
C17-H35,1.087
C17-H36,1.089

angle,value (degrees)
C1-C2-C3,126.6
C2-C3-C4,111.7
C2-C3-O8,108.9
C2-C3-S18,113.8
C4-C3-O8,104.3
C4-C3-S18,106.3
O8-C3-S18,111.5
C3-C4-C5,112.8
C3-C4-N6,107.5
C5-C4-N6,110.4
C4-N6-N7,113.7
C3-O8-C9,111.8
O8-C9-C10,116.2
O8-C9-C13,113.0

**C=C[C@]1([C@H](C)NN)O[C@H]2CCO[C@@]2(C(F)F)CS1**

bond,length (Å)
C1=C2,1.331
C2-C3,1.508
C3-C4,1.539
C4-C5,1.516
C4-N6,1.464
N6-N7,1.432
C3-O8,1.422
O8-C9,1.420
C9-C10,1.527
C10-C11,1.522
C11-O12,1.429
O12-C13,1.415
C13-C14,1.524
C14-F15,1.364
C14-F16,1.353
C13-C17,1.519
C17-S18,1.805
S18-C3,1.852
C13-C9,1.551
C1-H19,1.081
C1-H20,1.081
C2-H21,1.084
C4-H22,1.099
C5-H23,1.089
C5-H24,1.086
C5-H25,1.089
N6-H26,1.013
N7-H27,1.015
N7-H28,1.009
C9-H29,1.091
C10-H30,1.087
C10-H31,1.089
C11-H32,1.086
C11-H33,1.090
C14-H34,1.088
C17-H35,1.088
C17-H36,1.087

angle,value (degrees)
C1-C2-C3,127.1
C2-C3-C4,111.3
C2-C3-O8,110.1
C2-C3-S18,112.3
C4-C3-O8,104.5
C4-C3-S18,108.7
O8-C3-S18,109.7
C3-C4-C5,112.5
C3-C4-N6,108.0
C5-C4-N6,110.0
C4-N6-N7,109.5
C3-O8-C9,116.0
O8-C9-C10,107.7
O8-C9-C13,111.4

**C=C[C@]1([C@H](Cc2ccccc2)OCN)CCCNC[C@@H]1NO**

bond,length (Å)
C1=C2,1.333
C2-C3,1.517
C3-C4,1.544
C4-C5,1.545
C5-C6,1.508
C6:C7,1.394
C7:C8,1.391
C8:C9,1.390
C9:C10,1.391
C10:C11,1.390
C4-O12,1.424
O12-C13,1.424
C13-N14,1.423
C3-C15,1.552
C15-C16,1.528
C16-C17,1.519
C17-N18,1.456
N18-C19,1.457
C19-C20,1.525
C20-N21,1.467
N21-O22,1.446
C20-C3,1.557
C11:C6,1.396
C1-H23,1.081
C1-H24,1.081
C2-H25,1.082
C4-H26,1.096
C5-H27,1.090
C5-H28,1.091
C7-H29,1.083
C8-H30,1.081
C9-H31,1.081
C10-H32,1.081
C11-H33,1.083
C13-H34,1.093
C13-H35,1.094
N14-H36,1.010
N14-H37,1.010
C15-H38,1.093
C15-H39,1.093
C16-H40,1.093
C16-H41,1.090
C17-H42,1.090
C17-H43,1.102
N18-H44,1.008
C19-H45,1.099
C19-H46,1.089
C20-H47,1.097
N21-H48,1.015
O22-H49,0.959

angle,value (degrees)
C1-C2-C3,127.4
C2-C3-C4,111.0
C2-C3-C15,108.3
C2-C3-C20,109.3
C4-C3-C15,106.5
C4-C3-C20,109.2
C15-C3-C20,112.5
C3-C4-C5,114.8
C3-C4-O12,107.9
C5-C4-O12,109.9
C4-C5-C6,115.5
C5-C6-C7,121.0
C5-C6-C11,120.7
C7-C6-C11,118.3

**C=C[C@]1([C@@H](Cc2ccccc2)OCN)CCCNC[C@H]1NO**

bond,length (Å)
C1=C2,1.332
C2-C3,1.516
C3-C4,1.559
C4-C5,1.538
C5-C6,1.506
C6:C7,1.394
C7:C8,1.392
C8:C9,1.389
C9:C10,1.392
C10:C11,1.389
C4-O12,1.423
O12-C13,1.423
C13-N14,1.435
C3-C15,1.547
C15-C16,1.533
C16-C17,1.524
C17-N18,1.456
N18-C19,1.460
C19-C20,1.540
C20-N21,1.467
N21-O22,1.449
C20-C3,1.548
C11:C6,1.397
C1-H23,1.080
C1-H24,1.081
C2-H25,1.085
C4-H26,1.093
C5-H27,1.091
C5-H28,1.092
C7-H29,1.083
C8-H30,1.081
C9-H31,1.081
C10-H32,1.081
C11-H33,1.080
C13-H34,1.090
C13-H35,1.087
N14-H36,1.011
N14-H37,1.010
C15-H38,1.094
C15-H39,1.090
C16-H40,1.091
C16-H41,1.091
C17-H42,1.098
C17-H43,1.092
N18-H44,1.008
C19-H45,1.088
C19-H46,1.093
C20-H47,1.088
N21-H48,1.020
O22-H49,0.959

angle,value (degrees)
C1-C2-C3,127.7
C2-C3-C4,109.6
C2-C3-C15,108.0
C2-C3-C20,110.0
C4-C3-C15,109.0
C4-C3-C20,107.8
C15-C3-C20,112.4
C3-C4-C5,117.5
C3-C4-O12,108.3
C5-C4-O12,110.0
C4-C5-C6,118.2
C5-C6-C7,120.2
C5-C6-C11,121.3
C7-C6-C11,118.4